Molecules relaxed and distorted: calculated positions (Å); atoms in the order of the SMILES, hydrogens last

**COCCOC(=N)CC(F)(F)F**

3.573 eV higher:
Positions:
C1 1.069 -2.977 2.285
O2 0.368 -2.331 1.189
C3 -0.515 -1.448 1.505
C4 -0.990 -0.738 0.260
O5 -0.048 0.025 -0.242
C6 -0.333 0.681 -1.492
N7 -1.541 0.576 -1.867
C8 0.758 1.598 -1.862
C9 0.609 3.133 -1.504
F10 -0.569 3.712 -1.979
F11 0.327 3.263 -0.042
F12 1.581 3.780 -1.668
H13 0.297 -3.505 2.991
H14 1.808 -3.681 1.901
H15 1.529 -2.238 2.762
H16 -1.298 -1.939 1.961
H17 -0.243 -0.691 2.249
H18 -1.455 -1.545 -0.537
H19 -1.878 0.002 0.462
H20 -1.696 1.167 -2.826
H21 1.555 1.233 -1.371
H22 0.747 1.550 -2.850

Relaxed:
Positions:
C1 1.037 -2.958 2.267
O2 0.428 -2.357 1.148
C3 -0.548 -1.422 1.535
C4 -1.106 -0.758 0.311
O5 -0.082 0.085 -0.227
C6 -0.419 0.771 -1.326
N7 -1.566 0.671 -1.857
C8 0.729 1.638 -1.780
C9 0.526 3.084 -1.407
F10 -0.532 3.616 -2.032
F11 0.335 3.243 -0.096
F12 1.593 3.814 -1.749
H13 0.300 -3.472 2.892
H14 1.757 -3.680 1.895
H15 1.556 -2.214 2.879
H16 -1.366 -1.920 2.071
H17 -0.115 -0.667 2.202
H18 -1.399 -1.493 -0.438
H19 -1.977 -0.150 0.558
H20 -1.634 1.275 -2.669
H21 1.654 1.303 -1.319
H22 0.831 1.593 -2.861

**C=C(C)/C=C/C=C\C=C/CC(C)=O**

7.016 eV higher:
Positions:
C1 -3.149 2.030 -0.090
C2 -1.832 1.693 -0.214
C3 -0.857 2.268 0.806
C4 -1.353 0.827 -1.196
C5 0.050 0.430 -1.279
C6 0.562 -0.580 -2.219
C7 1.654 -1.019 -2.329
C8 2.717 -0.760 -1.201
C9 2.521 -1.212 -0.071
C10 1.425 -1.873 0.516
C11 0.636 -0.982 1.726
C12 -0.661 -1.315 2.105
O13 1.355 -0.040 2.175
H14 -3.510 2.642 0.740
H15 -3.779 1.381 -0.796
H16 -0.165 3.072 0.352
H17 -0.334 1.802 1.301
H18 -1.452 3.192 1.564
H19 -1.961 0.433 -1.955
H20 0.696 0.678 -0.574
H21 -0.206 -0.582 -3.203
H22 2.001 -1.458 -3.256
H23 3.698 -0.674 -1.652
H24 3.469 -1.156 0.548
H25 0.598 -2.091 -0.239
H26 1.625 -2.676 1.131
H27 -1.481 -0.910 1.192
H28 -0.893 -0.886 3.072
H29 -0.780 -2.388 2.268

Relaxed:
Positions:
C1 -3.175 1.974 -0.093
C2 -1.853 1.740 -0.131
C3 -0.909 2.407 0.826
C4 -1.317 0.828 -1.133
C5 -0.029 0.435 -1.221
C6 0.446 -0.444 -2.270
C7 1.670 -1.006 -2.325
C8 2.710 -0.906 -1.293
C9 2.573 -1.236 -0.001
C10 1.342 -1.813 0.617
C11 0.726 -0.936 1.691
C12 -0.664 -1.313 2.131
O13 1.311 0.015 2.159
H14 -3.606 2.648 0.634
H15 -3.846 1.493 -0.792
H16 -0.156 2.981 0.284
H17 -0.375 1.684 1.441
H18 -1.450 3.084 1.484
H19 -2.028 0.444 -1.858
H20 0.698 0.791 -0.500
H21 -0.238 -0.628 -3.092
H22 1.932 -1.564 -3.217
H23 3.687 -0.577 -1.628
H24 3.424 -1.108 0.654
H25 0.583 -2.039 -0.131
H26 1.583 -2.762 1.111
H27 -1.365 -0.966 1.368
H28 -0.900 -0.834 3.077
H29 -0.774 -2.393 2.210